Computed forces (±0.009 eV/Å), one bond to hydrogen stretched or pressed. Atoms in the order of the SMILES, hydrogens last

molecule	bond	relaxed length (Å)	length (Å)	force on H, away from its neighbour (eV/Å)	energy above the relaxed shape (eV)
N#C[C@@H]([SiH3])CCO	C6–H14	1.092	1.004	3.629	0.146
CO[C@@H](C=O)CBr	C1–H9	1.094	0.964	6.170	0.353
O=C1OC[C@@H](c2ccccc2)[C@@H]1c1ccncc1	C9–H24	1.081	0.993	3.908	0.155